Distorted molecules, computed positions (Å) and forces (eV/Å, ±0.009). Atoms in the order of the SMILES, hydrogens last

## C[S@](=O)[C@H]1CC[C@@H](c2ccc([N+](=O)[O-])cc2)C1=O

Energy above the relaxed shape: 0.77 eV

Positions:
C1 1.49 -2.81 -2.51
S2 0.16 -1.67 -2.59
O3 -0.33 -1.64 -4.03
C4 1.21 -0.14 -2.37
C5 0.34 1.06 -2.76
C6 -0.47 1.38 -1.49
C7 0.46 1.11 -0.36
C8 -0.13 0.81 0.98
C9 -0.88 -0.32 1.17
C10 -1.48 -0.57 2.39
C11 -1.28 0.28 3.42
N12 -1.96 0.05 4.71
O13 -1.73 0.85 5.63
O14 -2.61 -1.04 4.84
C15 -0.51 1.38 3.29
C16 0.09 1.70 2.01
C17 1.38 -0.01 -0.88
O18 2.16 -0.69 -0.16
H19 1.10 -3.84 -2.61
H20 2.05 -2.63 -1.60
H21 2.20 -2.63 -3.39
H22 2.10 -0.33 -2.94
H23 -0.27 0.86 -3.61
H24 1.04 1.89 -2.98
H25 -1.32 0.64 -1.46
H26 -0.91 2.36 -1.51
H27 1.17 1.96 -0.27
H28 -1.07 -1.00 0.32
H29 -2.10 -1.45 2.52
H30 -0.38 2.05 4.18
H31 0.71 2.57 2.02

Forces:
C1 1.74 -0.64 -1.42
S2 -1.06 0.48 -1.81
O3 0.58 0.02 1.72
C4 -1.19 -0.26 0.16
C5 1.04 0.63 0.60
C6 -1.22 -1.10 -1.29
C7 1.35 -0.13 0.47
C8 1.22 1.55 -0.76
C9 -0.98 -1.31 -0.61
C10 -0.66 -1.85 -1.32
C11 -0.93 0.23 1.54
N12 -0.08 -1.95 1.06
O13 -0.66 -0.86 -0.94
O14 1.17 2.60 -0.27
C15 1.91 2.96 -0.62
C16 -1.65 -1.54 3.34
C17 2.28 -1.59 1.97
O18 -2.18 1.79 -1.94
H19 0.15 0.66 0.29
H20 -0.16 -0.25 0.14
H21 -1.15 -0.16 1.12
H22 0.42 0.12 -0.12
H23 -0.27 -0.14 -0.57
H24 -0.40 -0.23 -0.03
H25 0.51 0.55 0.14
H26 0.02 0.30 0.12
H27 -0.38 -0.25 0.08
H28 0.18 0.42 0.68
H29 0.09 0.15 0.03
H30 -0.10 -0.73 -1.14
H31 0.41 0.52 -0.62

## O=C[C@H](CCO)COC(F)(F)F

Energy above the relaxed shape: 1.41 eV

Positions:
O1 -2.30 -1.08 -0.52
C2 -1.56 -0.83 0.47
C3 -0.48 0.25 0.42
C4 -0.21 0.75 -0.93
C5 -1.28 1.85 -1.26
O6 -1.28 2.83 -0.30
C7 0.82 -0.50 1.01
O8 1.11 -1.44 0.11
C9 2.27 -2.20 0.44
F10 3.25 -1.41 0.54
F11 2.07 -2.70 1.67
F12 2.53 -3.20 -0.40
H13 -1.73 -1.32 1.39
H14 -0.71 1.00 1.11
H15 -0.16 0.06 -1.76
H16 0.74 1.30 -0.91
H17 -2.24 1.35 -1.38
H18 -1.08 2.24 -2.33
H19 -2.01 3.52 -0.57
H20 1.62 0.22 1.04
H21 0.60 -0.84 1.96

Forces:
O1 1.97 0.37 2.68
C2 -1.69 1.28 -4.23
C3 1.48 -4.57 0.48
C4 -0.16 3.29 -1.03
C5 0.68 -1.75 -3.41
O6 -2.17 3.10 0.14
C7 -2.09 4.23 -0.40
O8 2.23 -4.77 -2.64
C9 -3.57 -0.47 0.70
F10 2.86 1.50 -0.35
F11 0.10 -0.64 -0.17
F12 -0.69 1.16 0.32
H13 -0.19 -0.90 1.43
H14 -0.51 1.57 1.22
H15 -0.22 -0.44 0.29
H16 -0.18 -0.29 -0.07
H17 -0.32 -0.02 0.39
H18 0.04 -0.26 1.60
H19 2.28 -2.06 0.92
H20 0.42 0.60 0.34
H21 -0.27 -0.93 1.80

## OB(O)/C=C(\O)CB(O)O

Energy above the relaxed shape: 0.78 eV

Positions:
O1 3.21 0.69 1.39
B2 1.88 0.85 1.15
O3 1.37 2.18 1.35
C4 0.81 -0.16 0.70
C5 -0.56 0.11 0.56
O6 -1.10 1.29 0.66
C7 -1.47 -0.91 0.01
B8 -1.48 -1.03 -1.56
O9 -2.63 -1.49 -2.25
O10 -0.46 -0.55 -2.32
H11 3.40 -0.25 1.30
H12 2.03 2.80 1.68
H13 1.11 -1.13 0.49
H14 -0.41 1.90 0.97
H15 -1.21 -1.91 0.37
H16 -2.38 -0.71 0.37
H17 -2.51 -1.49 -3.13
H18 0.30 -0.23 -1.80

Forces:
O1 -0.65 -0.54 -0.18
B2 -0.97 2.25 0.36
O3 0.44 -1.23 -0.18
C4 -1.41 2.02 0.43
C5 3.25 -1.82 -1.04
O6 -0.23 1.42 0.72
C7 2.25 -1.52 -0.60
B8 -1.33 0.60 -1.68
O9 0.94 0.37 6.67
O10 0.40 -0.23 0.24
H11 0.44 -0.03 0.03
H12 -0.03 -0.17 -0.07
H13 0.22 -1.82 -0.26
H14 -0.17 0.10 -0.09
H15 0.16 0.17 0.10
H16 -3.56 0.59 1.04
H17 0.80 0.04 -5.32
H18 -0.57 -0.20 -0.17

## N#C[C@H]1CC[C@H]1C1CCC1

Energy above the relaxed shape: 2.00 eV

Positions:
N1 0.07 -1.70 2.88
C2 -0.64 -1.24 2.09
C3 -1.25 -0.44 1.15
C4 -1.93 0.85 1.33
C5 -1.76 1.09 -0.18
C6 -0.89 -0.19 -0.26
C7 0.59 0.09 -0.21
C8 1.59 -1.09 -0.31
C9 2.49 -0.20 -1.19
C10 1.25 0.69 -1.47
H11 -2.38 -1.26 0.95
H12 -1.19 1.38 1.92
H13 -2.92 1.01 1.77
H14 -1.28 2.01 -0.49
H15 -2.70 0.97 -0.72
H16 -1.10 -0.87 -1.09
H17 0.83 0.70 0.66
H18 1.15 -1.91 -0.89
H19 2.00 -1.49 0.62
H20 3.22 0.34 -0.59
H21 2.99 -0.65 -2.04
H22 1.39 1.77 -1.52
H23 0.73 0.35 -2.37

Forces:
N1 -0.08 -0.60 0.35
C2 2.09 0.16 1.27
C3 -7.76 -5.88 -1.43
C4 1.16 2.41 0.63
C5 -0.32 0.17 -0.30
C6 2.05 1.26 -0.65
C7 0.42 0.53 -1.07
C8 -0.03 -0.03 0.02
C9 -0.02 0.01 -0.05
C10 0.18 0.00 0.06
H11 2.58 1.74 0.55
H12 -0.29 1.12 0.04
H13 0.12 -0.57 0.08
H14 0.00 -0.01 0.00
H15 0.01 0.00 0.01
H16 -0.15 -0.29 0.46
H17 -0.01 0.03 0.01
H18 0.00 -0.01 0.00
H19 0.01 -0.01 0.01
H20 0.01 0.01 0.01
H21 0.01 -0.01 0.02
H22 0.01 0.00 -0.02
H23 -0.01 0.00 0.01

## CC(=O)OCN(C)C=O

Energy above the relaxed shape: 0.34 eV

Positions:
C1 -2.07 -2.04 0.11
C2 -0.96 -1.18 0.68
O3 -1.05 -0.58 1.74
O4 0.09 -1.21 -0.15
C5 1.17 -0.35 0.33
N6 0.96 1.03 -0.08
C7 1.08 1.36 -1.50
C8 0.55 1.93 0.84
O9 0.30 3.04 0.57
H10 -2.84 -2.21 0.87
H11 -2.52 -1.55 -0.72
H12 -1.69 -3.02 -0.21
H13 1.29 -0.44 1.39
H14 2.04 -0.77 -0.17
H15 0.23 0.86 -2.01
H16 1.00 2.48 -1.57
H17 2.01 0.99 -1.88
H18 0.50 1.56 1.85

Forces:
C1 0.24 -0.89 1.07
C2 -1.50 -0.67 0.40
O3 0.60 -0.31 -1.05
O4 0.43 0.75 1.01
C5 0.20 0.75 -1.97
N6 0.85 -2.15 0.17
C7 -1.69 0.44 0.66
C8 0.93 -2.98 0.45
O9 -1.17 4.75 -0.91
H10 0.30 0.21 -0.16
H11 -0.27 0.42 -0.77
H12 -0.03 0.60 0.05
H13 -0.21 0.07 0.75
H14 0.02 0.17 -0.01
H15 0.73 0.61 0.01
H16 0.10 -1.11 -0.12
H17 0.49 -0.07 -0.21
H18 -0.03 -0.58 0.62

## C=CC/C=C\C=C\[S@](C)=O

Energy above the relaxed shape: 1.24 eV

Positions:
C1 2.73 3.28 -0.94
C2 1.75 2.48 -0.54
C3 1.92 1.00 -0.63
C4 0.98 0.36 -1.66
C5 -0.02 -0.51 -1.36
C6 -0.40 -1.05 -0.14
C7 -1.40 -1.99 0.13
S8 -1.60 -2.71 1.73
C9 -3.26 -2.00 2.04
O10 -0.68 -1.94 2.68
H11 3.73 2.99 -1.35
H12 2.65 4.32 -0.83
H13 0.84 2.84 -0.11
H14 2.88 0.70 -1.04
H15 1.86 0.54 0.38
H16 1.08 0.73 -2.57
H17 -0.74 -0.74 -2.15
H18 0.21 -0.82 0.82
H19 -2.08 -2.28 -0.69
H20 -3.51 -2.29 2.96
H21 -3.95 -2.36 1.17
H22 -3.14 -0.98 1.98

Forces:
C1 0.66 -0.27 -0.11
C2 1.43 -0.69 -0.50
C3 -0.48 -1.43 -0.54
C4 -1.30 -1.57 5.65
C5 -0.14 1.40 -2.50
C6 -0.19 -2.32 5.20
C7 1.06 1.88 -2.09
S8 0.75 1.76 1.36
C9 0.32 -2.17 -5.22
O10 -1.11 -1.18 -1.28
H11 -1.00 -0.37 0.31
H12 -0.28 1.37 0.09
H13 -0.33 0.28 0.07
H14 0.52 0.54 0.37
H15 -0.21 0.07 -0.49
H16 0.37 1.42 -4.13
H17 0.39 -0.15 -0.31
H18 -0.88 -0.21 -1.69
H19 0.37 -0.18 0.71
H20 -1.30 -1.32 3.34
H21 1.05 0.55 1.92
H22 0.31 2.60 -0.15

## COS(=O)(=O)c1cccc(-c2ccc(C)cc2)c1

Energy above the relaxed shape: 0.55 eV

Positions:
C1 -3.78 0.30 -2.91
O2 -2.79 -0.71 -3.07
S3 -1.37 -0.30 -3.63
O4 -1.64 0.57 -4.78
O5 -0.71 -1.56 -3.83
C6 -0.63 0.64 -2.36
C7 -0.56 2.04 -2.49
C8 -0.03 2.72 -1.45
C9 0.45 2.07 -0.33
C10 0.38 0.68 -0.19
C11 0.88 -0.04 1.02
C12 0.72 0.55 2.28
C13 1.19 -0.09 3.39
C14 1.81 -1.39 3.31
C15 2.31 -2.06 4.54
C16 1.95 -1.92 2.02
C17 1.44 -1.28 0.91
C18 -0.15 -0.04 -1.26
H19 -3.39 1.07 -2.23
H20 -4.65 -0.13 -2.54
H21 -3.98 0.78 -3.88
H22 -0.89 2.49 -3.40
H23 0.14 3.86 -1.55
H24 0.97 2.63 0.46
H25 0.27 1.48 2.39
H26 1.07 0.33 4.38
H27 3.33 -1.69 4.79
H28 1.71 -1.85 5.37
H29 2.39 -3.15 4.39
H30 2.41 -2.92 1.90
H31 1.59 -1.75 -0.04
H32 -0.27 -1.11 -1.20

Forces:
C1 1.51 2.02 -1.37
O2 0.05 -0.65 0.59
S3 -0.87 0.04 -2.79
O4 0.80 -0.89 1.67
O5 -0.13 1.05 0.49
C6 -0.05 0.34 -0.46
C7 -0.71 -1.89 -1.06
C8 1.22 3.34 0.66
C9 0.77 0.08 1.21
C10 0.27 -0.24 0.31
C11 -1.07 1.55 -0.79
C12 0.77 -0.99 -0.52
C13 0.73 -1.88 0.87
C14 -0.56 1.53 -1.06
C15 1.90 -0.62 -1.00
C16 0.12 -1.22 1.15
C17 0.79 -0.45 -0.11
C18 -0.47 -0.03 0.17
H19 -0.24 -0.14 0.06
H20 -1.26 -1.01 0.75
H21 0.11 -0.31 0.46
H22 -0.12 0.18 -0.14
H23 -0.42 -2.00 0.29
H24 -0.45 -0.22 -0.42
H25 -0.71 1.31 0.00
H26 -0.06 0.19 0.07
H27 -0.52 -0.25 -0.22
H28 -1.11 0.21 1.31
H29 -0.08 0.41 0.15
H30 -0.22 0.65 0.11
H31 -0.10 -0.02 -0.32
H32 0.11 -0.11 -0.07

## O=C(O)CNC(=O)NOc1ccccc1

Energy above the relaxed shape: 5.22 eV

Positions:
O1 -0.75 -1.53 2.98
C2 -1.30 -2.56 2.35
O3 -1.42 -3.67 2.84
C4 -1.51 -2.66 0.93
N5 -1.13 -1.30 0.12
C6 -1.70 -1.09 -0.94
O7 -2.32 -1.93 -1.88
N8 -1.27 0.20 -1.60
O9 -0.90 1.12 -0.57
C10 0.36 1.52 -0.59
C11 0.65 2.48 0.42
C12 2.03 2.96 0.24
C13 2.97 2.58 -0.68
C14 2.55 1.58 -1.66
C15 1.30 1.09 -1.62
H16 -1.32 -3.53 3.93
H17 -2.64 -2.82 0.62
H18 -0.92 -3.52 0.47
H19 -0.83 -0.63 0.82
H20 -2.11 0.50 -2.09
H21 0.03 2.80 1.06
H22 2.33 3.67 1.05
H23 3.96 2.86 -0.58
H24 3.15 1.26 -2.35
H25 0.84 0.29 -2.42

Forces:
O1 -2.98 -3.97 -2.79
C2 4.72 9.24 0.63
O3 -1.11 -5.10 7.62
C4 -1.33 1.35 -5.39
N5 1.21 -4.81 8.66
C6 -3.14 -0.42 -12.19
O7 2.57 3.85 5.60
N8 -0.83 -2.13 1.42
O9 -2.66 -0.77 -0.47
C10 2.05 1.43 -0.15
C11 7.70 -3.42 -8.04
C12 -1.38 1.13 3.05
C13 -2.98 -2.55 -1.22
C14 -1.66 3.35 4.75
C15 -3.78 -1.94 -0.49
H16 -0.10 -0.63 -3.93
H17 2.11 0.09 0.74
H18 -0.84 1.30 0.74
H19 0.05 0.35 -0.74
H20 0.10 0.63 0.20
H21 -4.41 2.29 4.73
H22 -0.10 -0.58 -0.99
H23 1.70 0.78 -0.07
H24 3.62 -1.70 -3.85
H25 1.48 2.24 2.18